# Calculated bond lengths and angles (gas phase, atoms numbered as in the SMILES, hydrogens last)

## CN(C)CC(=O)/C=C/c1ccc([N+](=O)[O-])cc1

| bond | length (Å) |
| --- | --- |
| C1-N2 | 1.453 |
| N2-C3 | 1.455 |
| N2-C4 | 1.450 |
| C4-C5 | 1.518 |
| C5=O6 | 1.215 |
| C5-C7 | 1.484 |
| C7=C8 | 1.341 |
| C8-C9 | 1.462 |
| C9:C10 | 1.399 |
| C10:C11 | 1.388 |
| C11:C12 | 1.384 |
| C12-N13 | 1.467 |
| N13=O14 | 1.222 |
| N13-O15 | 1.222 |
| C12:C16 | 1.389 |
| C16:C17 | 1.384 |
| C17:C9 | 1.402 |

| angle | value (degrees) |
| --- | --- |
| C1-N2-C3 | 110.2 |
| C1-N2-C4 | 110.5 |
| C3-N2-C4 | 110.2 |
| N2-C4-C5 | 112.7 |
| C4-C5-O6 | 120.8 |
| C4-C5-C7 | 116.7 |
| O6-C5-C7 | 122.6 |
| C5-C7-C8 | 120.1 |
| C7-C8-C9 | 126.2 |
| C8-C9-C10 | 118.7 |
| C8-C9-C17 | 122.6 |
| C10-C9-C17 | 118.7 |
| C9-C10-C11 | 121.2 |
| C10-C11-C12 | 118.3 |

## COC(=O)/C=C/C(=O)CB(O)O

| bond | length (Å) |
| --- | --- |
| C1-O2 | 1.433 |
| O2-C3 | 1.340 |
| C3=O4 | 1.204 |
| C3-C5 | 1.485 |
| C5=C6 | 1.336 |
| C6-C7 | 1.482 |
| C7=O8 | 1.223 |
| C7-C9 | 1.504 |
| C9-B10 | 1.589 |
| B10-O11 | 1.352 |
| B10-O12 | 1.361 |

| angle | value (degrees) |
| --- | --- |
| C1-O2-C3 | 114.3 |
| O2-C3-O4 | 124.2 |
| O2-C3-C5 | 110.5 |
| O4-C3-C5 | 125.3 |
| C3-C5-C6 | 120.0 |
| C5-C6-C7 | 125.0 |
| C6-C7-O8 | 117.8 |
| C6-C7-C9 | 121.0 |
| O8-C7-C9 | 121.3 |
| C7-C9-B10 | 114.6 |
| C9-B10-O11 | 122.9 |
| C9-B10-O12 | 116.8 |
| O11-B10-O12 | 120.2 |